Relaxed molecules, calculated positions (pm). Atoms in the order of the SMILES, hydrogens last

26
C9H16Si
C -279.4 -243.7 240.5
C -262.2 -185.6 136.3
C -237.8 -112.8 11.9
C -109.7 -29.2 16.1
C -100.6 60.3 -108.3
C 43.9 103.2 -138.6
C 126.0 112.9 -9.7
Si 294.0 190.1 -37.9
C 138.7 -27.1 54.3
C 15.7 -114.9 26.4
H -295.4 -295.0 332.0
H -231.8 -183.7 -71.0
H -323.2 -47.7 -8.4
H -114.8 34.0 105.2
H -163.5 148.4 -93.8
H -141.4 6.4 -194.3
H 43.6 198.0 -192.8
H 91.4 30.2 -204.6
H 72.1 178.4 59.6
H 372.4 191.4 87.5
H 368.0 110.8 -138.4
H 280.7 328.7 -87.4
H 152.3 -16.0 161.9
H 228.0 -78.2 16.9
H 28.3 -168.9 -67.9
H 4.6 -190.0 104.5

Bonds of each atom but hydrogen, with their lengths:
C1: C2 120.5, H11 106.1
C2: C1 120.5, C3 146.2
C3: C2 146.2, C4 153.0, H12 109.2, H13 109.3
C4: C3 153.0, C5 153.5, C10 152.2, H14 109.4
C5: C4 153.5, C6 153.7, H15 109.2, H16 109.4
C6: C5 153.7, C7 153.1, H17 109.2, H18 109.3
C7: C6 153.1, Si8 187.0, C9 154.5, H19 109.5
Si8: C7 187.0, H20 147.9, H21 147.9, H22 147.8
C9: C7 154.5, C10 153.7, H23 109.0, H24 109.5
C10: C4 152.2, C9 153.7, H25 109.4, H26 108.9

Triple bond: C1#C2

SMILES: C#CC[C@@H]1CC[C@H]([SiH3])CC1

27
C10H14O3
C -304.7 64.5 193.8
C -238.7 -43.6 153.2
C -103.1 -38.8 86.9
C -0.3 -87.6 187.2
O 95.6 -24.4 223.1
O -65.8 88.9 43.1
C -129.4 128.3 -78.0
C -88.2 47.7 -198.5
C 36.2 9.6 -228.2
C 158.8 39.6 -148.2
C 208.0 -79.6 -67.6
C 334.2 -58.3 11.2
O 146.6 -184.2 -64.4
H -263.6 163.3 178.8
H -400.8 56.0 242.3
H -280.2 -142.4 169.1
H -100.3 -111.0 4.1
H -21.2 -188.2 227.5
H -102.2 233.2 -90.6
H -238.0 123.6 -66.6
H -167.9 18.8 -266.0
H 50.8 -51.0 -316.7
H 142.5 120.7 -77.2
H 240.5 70.6 -214.0
H 409.0 -5.6 -47.8
H 309.4 3.5 97.6
H 372.7 -153.6 45.8

Bonds of each atom but hydrogen, with their lengths:
C1: C2 133.0, H14 108.1, H15 108.0
C2: C1 133.0, C3 151.0, H16 108.3
C3: C2 151.0, C4 151.7, O6 140.1, H17 109.9
C4: C3 151.7, O5 120.3, H18 110.4
O5: C4 120.3
O6: C3 140.1, C7 142.3
C7: O6 142.3, C8 150.7, H19 109.1, H20 109.3
C8: C7 150.7, C9 133.5, H21 108.4
C9: C8 133.5, C10 149.4, H22 108.2
C10: C9 149.4, C11 152.1, H23 109.0, H24 109.4
C11: C10 152.1, C12 150.3, O13 121.3
C12: C11 150.3, H25 108.9, H26 109.1, H27 108.5
O13: C11 121.3

Double bonds: C1=C2, C4=O5, C8=C9, C11=O13

SMILES: C=C[C@H](C=O)OC/C=C\CC(C)=O

18
C4H11NO2
C 43.5 262.9 41.4
O 74.0 126.8 20.2
C -42.5 48.7 2.1
C 2.9 -94.5 -20.7
C -114.1 -184.2 -54.0
N 67.0 -140.8 100.3
O 88.6 -97.5 -134.9
H -15.7 275.8 132.4
H 137.6 316.0 51.8
H -12.2 304.0 -43.2
H -106.4 54.1 90.8
H -98.2 83.8 -85.3
H -78.3 -286.0 -69.1
H -186.0 -184.3 27.6
H -162.3 -151.0 -145.7
H 109.1 -231.2 83.3
H 141.1 -76.8 126.2
H 151.9 -26.0 -123.2

Bonds of each atom but hydrogen, with their lengths:
C1: O2 141.1, H8 109.3, H9 108.5, H10 109.3
O2: C1 141.1, C3 141.4
C3: O2 141.4, C4 151.9, H11 109.5, H12 109.4
C4: C3 151.9, C5 151.1, N6 144.5, O7 142.8
C5: C4 151.1, H13 109.0, H14 108.8, H15 108.8
N6: C4 144.5, H16 101.2, H17 101.3
O7: C4 142.8, H18 96.2

SMILES: COC[C@](C)(N)O